Tautomers, calculated (gas phase, 298.15 K, ±1.9 kJ/mol)

tautomer A: tautomer B | ΔH (A to B) (kJ/mol) | ΔG (A to B) (kJ/mol)
O=c1cc[nH]c([N+](=O)[O-])n1: O=[N+]([O-])c1nccc(O)n1 | -28 | -26
O=c1ccnc([N+](=O)[O-])[nH]1: O=[N+]([O-])c1nccc(O)n1 | 3 | 4
O=[N+]([O-])c1nc(=S)cc[nH]1: O=[N+]([O-])c1nccc(S)n1 | -39 | -40
O=[N+]([O-])c1nccc(=S)[nH]1: O=[N+]([O-])c1nccc(S)n1 | -4 | -6